# Conformers (calculated, isolated molecules, atoms numbered as in the SMILES, hydrogens last, ±0.4 kJ/mol)

## Cc1cc(C)c(Br)c(O[C@]2(CCO)C[C@@H](Br)SCS2)c1C

conformer,shape,ΔE (kJ/mol)
1,C6-C8-O9-C10 97°; C8-O9-C10-C11 -3°; O9-C10-C11-C12 -177°; C10-C11-C12-O13 -176°; C11-C12-O13-H33 -67°; O9 on C10 axial; C11 on C10 equatorial; Br16 on C15 equatorial,0.00
2,C6-C8-O9-C10 -96°; C8-O9-C10-C11 -1°; O9-C10-C11-C12 -172°; C10-C11-C12-O13 -73°; C11-C12-O13-H33 64°; O9 on C10 axial; C11 on C10 equatorial; Br16 on C15 equatorial,4.29
3,C6-C8-O9-C10 -100°; C8-O9-C10-C11 -22°; O9-C10-C11-C12 75°; C10-C11-C12-O13 -179°; C11-C12-O13-H33 -69°; O9 on C10 axial; C11 on C10 equatorial; Br16 on C15 equatorial,6.87
4,C6-C8-O9-C10 83°; C8-O9-C10-C11 -145°; O9-C10-C11-C12 -46°; C10-C11-C12-O13 80°; C11-C12-O13-H33 -50°; O9 on C10 axial; C11 on C10 equatorial; Br16 on C15 equatorial,7.24
5,C6-C8-O9-C10 -101°; C8-O9-C10-C11 -158°; O9-C10-C11-C12 -178°; C10-C11-C12-O13 -79°; C11-C12-O13-H33 66°; O9 on C10 axial; C11 on C10 equatorial; Br16 on C15 equatorial,7.97

## Cc1cc(C)c(CO)c(B(O)O)c1

conformer,shape,ΔE (kJ/mol)
1,C4-C6-C7-O8 103°; C6-C7-O8-H23 -173°; C6-C9-B10-O11 -154°; C9-B10-O11-H24 -176°; C9-B10-O12-H25 3°; hydrogen bond O12-H···O8 1.84 Å,0.00
2,C4-C6-C7-O8 91°; C6-C7-O8-H23 70°; C6-C9-B10-O11 34°; C9-B10-O11-H24 179°; C9-B10-O12-H25 6°; hydrogen bond O8-H···O11 2.14 Å,5.93
3,C4-C6-C7-O8 72°; C6-C7-O8-H23 59°; C6-C9-B10-O11 143°; C9-B10-O11-H24 -5°; C9-B10-O12-H25 -178°,17.29
4,C4-C6-C7-O8 91°; C6-C7-O8-H23 69°; C6-C9-B10-O11 27°; C9-B10-O11-H24 180°; C9-B10-O12-H25 -175°; hydrogen bond O8-H···O11 2.14 Å,19.63
5,C4-C6-C7-O8 79°; C6-C7-O8-H23 177°; C6-C9-B10-O11 -43°; C9-B10-O11-H24 -179°; C9-B10-O12-H25 -7°,20.01

## Cc1cc(C)c(S(N)(=O)=O)o1

conformer,shape,ΔE (kJ/mol)
1,C4-C6-S7-N8 -121°; C6-S7-N8-H19 -69°,0.00
2,C4-C6-S7-N8 -114°; C6-S7-N8-H19 106°,1.77
3,C4-C6-S7-N8 -112°; C6-S7-N8-H19 106°,2.88

## Cc1cc(C)c2c(c1)NC[C@H]2COc1cccnn1

conformer,shape,ΔE (kJ/mol)
1,C10-C11-C12-O13 -66°; C11-C12-O13-C14 -79°; C12-O13-C14-C15 -180°,0.00
2,C10-C11-C12-O13 -66°; C11-C12-O13-C14 -79°; C12-O13-C14-C15 -178°,0.22
3,C10-C11-C12-O13 -69°; C11-C12-O13-C14 -80°; C12-O13-C14-C15 -178°,0.44
4,C10-C11-C12-O13 -56°; C11-C12-O13-C14 179°; C12-O13-C14-C15 -179°,9.42
5,C10-C11-C12-O13 -58°; C11-C12-O13-C14 -82°; C12-O13-C14-C15 179°,9.44